**Computed reaction enthalpies from bond strengths (gas phase, 298.15 K, bond dissociation enthalpies in kcal/mol, ±0.5 kcal/mol)**

CC(Br)CCBr + CCl (chloromethane) -> CBr (bromomethane) + CC(Br)CCCl: ΔH -0.3 kcal/mol
  broken: Br-C in CC(Br)CCBr 71.8, C-Cl in CCl (chloromethane) 83.6
  formed: Br-C in CBr (bromomethane) 70.2, C-Cl in CC(Br)CCCl 85.5

NC(=O)c1nc(S)cs1 + OO (hydrogen peroxide) -> O=C(O)c1nc(S)cs1 + NO (hydroxylamine): ΔH -19.7 kcal/mol
  broken: C-N in NC(=O)c1nc(S)cs1 103.7, O-O in OO (hydrogen peroxide) 50.1
  formed: C-O in O=C(O)c1nc(S)cs1 109.9, N-O in NO (hydroxylamine) 63.6